**Calculated conformers (isolated molecules, atoms numbered as in the SMILES, hydrogens last, ±0.1 kcal/mol)**

OC[C@@H]1CC[C@@H](F)OC[C@H]1NO:

conformer	shape	ΔE (kcal/mol)
1	H13-O1-C2-C3 177°; O1-C2-C3-C4 -176°; C9-C10-N11-O12 69°; C10-N11-O12-H26 -126°; hydrogen bond N11-H···O1 2.04 Å	0.00
2	H13-O1-C2-C3 -174°; O1-C2-C3-C4 71°; C9-C10-N11-O12 78°; C10-N11-O12-H26 -127°	0.10
3	H13-O1-C2-C3 76°; O1-C2-C3-C4 71°; C9-C10-N11-O12 -150°; C10-N11-O12-H26 -134°; hydrogen bond O1-H···O12 2.15 Å	0.42
4	H13-O1-C2-C3 -179°; O1-C2-C3-C4 -61°; C9-C10-N11-O12 74°; C10-N11-O12-H26 -126°	1.38
5	H13-O1-C2-C3 175°; O1-C2-C3-C4 58°; C9-C10-N11-O12 -59°; C10-N11-O12-H26 -123°	1.59

OC[C@@H]1CC[C@H](F)OC[C@@H]1NO:

conformer	shape	ΔE (kcal/mol)
1	H13-O1-C2-C3 55°; O1-C2-C3-C4 55°; C9-C10-N11-O12 63°; C10-N11-O12-H26 126°	0.00
2	H13-O1-C2-C3 -69°; O1-C2-C3-C4 177°; C9-C10-N11-O12 -56°; C10-N11-O12-H26 -127°	0.85
3	H13-O1-C2-C3 -71°; O1-C2-C3-C4 175°; C9-C10-N11-O12 52°; C10-N11-O12-H26 127°	1.70
4	H13-O1-C2-C3 -70°; O1-C2-C3-C4 -49°; C9-C10-N11-O12 76°; C10-N11-O12-H26 -129°	1.95
5	H13-O1-C2-C3 -47°; O1-C2-C3-C4 -163°; C9-C10-N11-O12 160°; C10-N11-O12-H26 118°	2.25

OC[C@H]1CC[C@@H](/N=C/[C@@H]2CN[C@H]3CCC[C@@H]23)CC1:

conformer	shape	ΔE (kcal/mol)
1	H19-O1-C2-C3 176°; O1-C2-C3-C4 175°; C5-C6-N7-C8 -120°; N7-C8-C9-C10 -122°; C2 on C3 axial; N7 on C6 equatorial	0.00
2	H19-O1-C2-C3 177°; O1-C2-C3-C4 174°; C5-C6-N7-C8 -120°; N7-C8-C9-C10 -5°; C2 on C3 axial; N7 on C6 equatorial	0.33
3	H19-O1-C2-C3 -71°; O1-C2-C3-C4 64°; C5-C6-N7-C8 -121°; N7-C8-C9-C10 55°; C2 on C3 axial; N7 on C6 equatorial	1.46
4	H19-O1-C2-C3 65°; O1-C2-C3-C4 178°; C5-C6-N7-C8 -116°; N7-C8-C9-C10 92°	2.36
5	H19-O1-C2-C3 -180°; O1-C2-C3-C4 -64°; C5-C6-N7-C8 -123°; N7-C8-C9-C10 56°; C2 on C3 axial; N7 on C6 equatorial	3.02

OC[C@H]1CC[C@@H](/N=C\[C@@H]2CN[C@@H]3CCC[C@@H]23)CC1:

conformer	shape	ΔE (kcal/mol)
1	H19-O1-C2-C3 -68°; O1-C2-C3-C4 63°; C5-C6-N7-C8 -147°; N7-C8-C9-C10 -145°; C2 on C3 equatorial; N7 on C6 axial	0.00
2	H19-O1-C2-C3 -63°; O1-C2-C3-C4 176°; C5-C6-N7-C8 -86°; N7-C8-C9-C10 -126°; C2 on C3 equatorial; N7 on C6 axial	0.03
3	H19-O1-C2-C3 -60°; O1-C2-C3-C4 -59°; C5-C6-N7-C8 -85°; N7-C8-C9-C10 -125°; C2 on C3 equatorial; N7 on C6 axial	0.08
4	H19-O1-C2-C3 61°; O1-C2-C3-C4 -65°; C5-C6-N7-C8 -86°; N7-C8-C9-C10 -123°; C2 on C3 equatorial; N7 on C6 axial	0.68
5	H19-O1-C2-C3 61°; O1-C2-C3-C4 58°; C5-C6-N7-C8 63°; N7-C8-C9-C10 -122°; C2 on C3 axial; N7 on C6 equatorial	4.13